## Reaction thermochemistry, calculated (isolated molecules, 298.15 K, ±0.03 eV)

reaction                                                         type                                             reaction enthalpy (eV)  Gibbs energy of reaction (eV)  log10 K
BCc1ccncc1 + ClCl → BC(Cl)c1ccncc1 + Cl                          chlorination of a saturated carbon               -1.160                  -1.132                         19.1
BCc1ccncc1 + O[N+](=O)[O-] → BCc1ccnc([N+](=O)[O-])c1 + O        nitration of the aromatic ring with nitric acid  -1.278                  -1.222                         20.7
BCc1ccncc1 + ClCl → BCc1ccnc(Cl)c1 + Cl                          chlorination of the aromatic ring                -1.333                  -1.311                         22.2
BCc1ccncc1 + ClCl → BCc1ccncc1Cl + Cl                            chlorination of the aromatic ring                -1.358                  -1.298                         21.9
BCc1ccncc1 + C → BC + Cc1ccncc1                                  exchange of groups with methane                  0.038                   -0.072                         1.2
BrCBCc1ccccc1 + N → NCBCc1ccccc1 + Br                            exchange of bromine for amino                    0.413                   0.420                          -7.1
BrCBCc1ccccc1 + C → CBCBr + Cc1ccccc1                            exchange of groups with methane                  0.120                   -0.028                         0.5
BrCBCc1ccccc1 + ClCl → ClC(BCBr)c1ccccc1 + Cl                    chlorination of a saturated carbon               -1.218                  -1.208                         20.4
BrCBCc1ccccc1 + ClCl → Clc1cccc(CBCBr)c1 + Cl                    chlorination of the aromatic ring                -1.292                  -1.258                         21.3
BrCBCc1ccccc1 + O[N+](=O)[O-] → O=[N+]([O-])c1ccc(CBCBr)cc1 + O  nitration of the aromatic ring with nitric acid  -1.239                  -1.187                         20.1
BrCBCc1ccccc1 + Cl → ClCBCc1ccccc1 + Br                          exchange of bromine for chlorine                 0.196                   0.181                          -3.1
BrCBCc1ccccc1 + ClCl → Clc1ccccc1CBCBr + Cl                      chlorination of the aromatic ring                -1.289                  -1.249                         21.1
C#CBC + ClCl → C#CBCCl + Cl                                      chlorination of a saturated carbon               -1.079                  -1.045                         17.7